Bond strengths of NC(=O)C1CCOC1, calculated (gas phase, 298.15 K, machine-learned potential, ±0.5 kcal/mol)

bond,radicals formed,bond dissociation enthalpy (kcal/mol)
C-C,N[C]=O + [CH]1CCOC1,86.2
C-H,NC(=O)[C]1CCOC1 + [H],92.8
C-H,NC(=O)C1[CH]OCC1 + [H],94.2
C-H,NC(=O)C1C[CH]OC1 + [H],94.4
C-H,NC(=O)C1[CH]COC1 + [H],98.0
C-N,[NH2] + O=[C]C1CCOC1,100.2
N-H,[NH]C(=O)C1CCOC1 + [H],113.3